## Enthalpies of isomers, calculated (gas phase, 298.15 K)

### C6H3FN6O4S2 (±0.3 kcal/mol)

| isomer | ΔH relative to the lowest isomer listed (kcal/mol) |
| --- | --- |
| O=C(O)O/C(=N\c1nnsc1F)c1snnc1NO | 0.0 |
| O=C(O)O/C(=N/c1nnsc1F)c1snnc1NO | 3.6 |

### C4H8O2S (±0.17 kcal/mol)

| isomer | ΔH relative to the lowest isomer listed (kcal/mol) |
| --- | --- |
| C[C@@H](C=O)[S@@](C)=O | 0.0 |
| C[C@@H](C=O)[S@](C)=O | 0.1 |

### C10H20O2 (±0.5 kcal/mol)

| isomer | ΔH relative to the lowest isomer listed (kcal/mol) |
| --- | --- |
| CCO[C@@H](O)C1CCCCCC1 | 0.0 |
| CC(C)(CCCO)[C@@H]1CCOC1 | 9.0 |
| COCO[C@@H]1CCCC[C@H](C)C1 | 11.6 |
| CC[C@@H](OC(C)(C)C)[C@@H]1CCO1 | 23.7 |

### C11H9NO5 (±0.3 kcal/mol)

| isomer | ΔH relative to the lowest isomer listed (kcal/mol) |
| --- | --- |
| O=CC(=O)/C=C/[C@@H](O)c1ccc([N+](=O)[O-])cc1 | 0.0 |
| O=CC(=O)/C=C\[C@@H](O)c1ccc([N+](=O)[O-])cc1 | 0.4 |

### C16H21N3 (±0.3 kcal/mol)

| isomer | ΔH relative to the lowest isomer listed (kcal/mol) |
| --- | --- |
| C(#C[C@@H]1CCC[C@@H]2CCCCC[C@H]21)c1ncncn1 | 0.0 |
| C(#C[C@@H]1CCC[C@H]2CCCCC[C@H]21)c1ncncn1 | 0.4 |
| C(#C[C@@H]1CCC[C@@H]2CCCCC[C@@H]21)c1ncncn1 | 1.8 |
| C(#C[C@@H]1CCC[C@H]2CCCCC[C@@H]21)c1ncncn1 | 4.4 |

### C10H16N2 (±0.5 kcal/mol)

| isomer | ΔH relative to the lowest isomer listed (kcal/mol) |
| --- | --- |
| CC(C)(C)c1ccnc(CN)c1 | 0.0 |
| CCCNc1cccc(CN)c1 | 5.7 |
| CCc1ccc(C(C)(C)C)nn1 | 17.8 |
| CC(C)c1ccc(C(C)C)nn1 | 18.1 |
| CC(C)c1cc(C2CCC2)n[nH]1 | 26.2 |
| C#C[C@@]12NCC[C@@H]1NCC2(C)C | 47.4 |